## Geometry, computed (isolated molecules, Å, at the energy minimum)

19
C6H9NO3
H -1.1443 -0.0271 1.2143
O -2.4258 0.5408 -0.8900
C -0.2984 0.8958 -1.7045
O 1.5884 -0.4281 -1.3760
H 0.2999 -2.1539 -0.4416
C 0.8701 -0.5019 1.7290
C -0.3443 -1.2798 -0.3478
H -0.8869 -1.7048 1.6721
N -1.6816 1.2373 -1.5736
C 0.2710 -0.2064 -1.1818
H 0.2422 1.6165 -2.2957
H 1.6275 -1.2789 1.7439
C -0.4518 -0.8632 1.1294
C 1.1619 0.7021 2.2183
H 1.9837 0.3102 -1.8502
H -1.3331 -1.5211 -0.7241
H 0.4292 1.4988 2.2144
O -2.0400 2.2445 -2.1762
H 2.1322 0.9193 2.6403
SMILES: C=CCC/C(O)=C\[N+](=O)[O-]